Vibrations (computed, isolated molecules, harmonic)

CNc1conc1C(=O)Oc1ccnnc1[C@@H](N)S(N)(=O)=O, C10H12N6O5S

Vibrational wavenumbers, cm⁻¹: 32, 38, 48, 59, 81, 85, 104, 131, 158, 183, 195, 210, 216, 223, 236, 244, 267, 299, 314, 326, 368, 377, 383, 399, 428, 452, 480, 512, 562, 586, 596, 611, 614, 648, 658, 661, 681, 746, 763, 773, 786, 803, 808, 845, 884, 887, 899, 931, 939, 992, 994, 1056, 1070, 1095, 1113, 1128, 1134, 1138, 1159, 1176, 1184, 1192, 1236, 1251, 1272, 1273, 1295, 1316, 1380, 1398, 1428, 1434, 1456, 1468, 1486, 1501, 1520, 1546, 1599, 1601, 1623, 1665, 1684, 1841, 3001, 3082, 3097, 3148, 3204, 3249, 3292, 3472, 3524, 3550, 3579, 3635
Zero-point energy: 652 kJ/mol
Entropy at 298.15 K (vibrations below 60 cm^-1 counted as 60): 610.6 J/(mol K)
Rotational constants (GHz): 0.396, 0.229, 0.158

Cc1ccc(N[C@@H](C(=O)O)c2ccco2)cc1, C13H13NO3

Vibrational wavenumbers, cm⁻¹: 22, 29, 37, 50, 70, 85, 124, 140, 182, 253, 279, 318, 334, 368, 378, 415, 501, 520, 570, 606, 614, 643, 652, 677, 717, 738, 751, 775, 797, 827, 832, 836, 843, 888, 897, 902, 912, 947, 970, 975, 1008, 1035, 1036, 1067, 1101, 1124, 1145, 1171, 1208, 1234, 1238, 1244, 1262, 1271, 1306, 1322, 1344, 1350, 1405, 1418, 1420, 1438, 1495, 1496, 1522, 1548, 1560, 1639, 1641, 1671, 1844, 3021, 3039, 3104, 3127, 3165, 3177, 3182, 3196, 3264, 3275, 3295, 3573, 3584
Zero-point energy: 628 kJ/mol
Entropy at 298.15 K (vibrations below 60 cm^-1 counted as 60): 525.6 J/(mol K)
Rotational constants (GHz): 1.002, 0.249, 0.213

C1C[C@@H]2CSCC[C@H]2CO1, C8H14OS

Vibrational wavenumbers, cm⁻¹: 112, 135, 222, 266, 276, 322, 338, 370, 402, 465, 489, 516, 610, 690, 773, 777, 831, 884, 903, 930, 946, 986, 1016, 1031, 1073, 1088, 1112, 1120, 1138, 1165, 1176, 1212, 1228, 1240, 1271, 1288, 1308, 1323, 1328, 1334, 1360, 1382, 1383, 1399, 1408, 1425, 1467, 1474, 1483, 1486, 1501, 1510, 2964, 2978, 2995, 3008, 3018, 3026, 3030, 3038, 3068, 3077, 3094, 3096, 3106, 3108
Zero-point energy: 560 kJ/mol
Entropy at 298.15 K (vibrations below 60 cm^-1 counted as 60): 384.8 J/(mol K)
Rotational constants (GHz): 2.353, 0.801, 0.633

c1ncn(CO[C@@H]2CCO[C@@H]3CCOC[C@@H]32)n1, C11H17N3O3

Vibrational wavenumbers, cm⁻¹: 30, 52, 68, 102, 126, 161, 167, 201, 237, 306, 322, 335, 370, 396, 403, 421, 474, 499, 540, 602, 651, 662, 689, 696, 772, 815, 864, 869, 880, 894, 907, 912, 966, 968, 989, 1007, 1013, 1019, 1038, 1046, 1071, 1094, 1133, 1145, 1158, 1162, 1165, 1175, 1190, 1222, 1226, 1254, 1266, 1269, 1289, 1306, 1307, 1332, 1347, 1351, 1363, 1363, 1373, 1388, 1389, 1394, 1403, 1414, 1421, 1435, 1436, 1471, 1473, 1490, 1496, 1502, 1509, 1514, 1551, 2959, 2968, 2977, 3015, 3017, 3031, 3041, 3052, 3066, 3104, 3113, 3114, 3119, 3136, 3152, 3260, 3272
Zero-point energy: 764 kJ/mol
Entropy at 298.15 K (vibrations below 60 cm^-1 counted as 60): 495.0 J/(mol K)
Rotational constants (GHz): 1.184, 0.262, 0.237